Heats of reaction (computed, gas phase, 298.15 K, from a machine-learned potential, ±2 kJ/mol):

{"reaction": "CS(=O)C(CCCl)B(O)O = C=CC(B(O)O)S(C)=O + Cl", "delta_h_kj_per_mol": 62, "delta_g_kj_per_mol": 15, "log10_k": -2.7}
{"reaction": "O=Cn1cnnc1 + [H][H] = OCn1cnnc1", "delta_h_kj_per_mol": -53, "delta_g_kj_per_mol": -19, "log10_k": 3.4}
{"reaction": "NC(Cl)NC(=O)NCO + Cl = NCNC(=O)NCO + ClCl", "delta_h_kj_per_mol": 131, "delta_g_kj_per_mol": 132, "log10_k": -23.1}
{"reaction": "CCF + COC(C)O = COC(O)CCF + C", "delta_h_kj_per_mol": -12, "delta_g_kj_per_mol": -1, "log10_k": 0.3}
{"reaction": "OCCOC(Cl)Cl + Cl = OCCOCCl + ClCl", "delta_h_kj_per_mol": 117, "delta_g_kj_per_mol": 114, "log10_k": -20.0}
{"reaction": "C#CC1CS1=O + O = C#CC1CS1 + OO", "delta_h_kj_per_mol": 211, "delta_g_kj_per_mol": 207, "log10_k": -36.2}
{"reaction": "N#CC1(Br)C(Br)CCC1CO = N#CC1=CCCC1CO + BrBr", "delta_h_kj_per_mol": 79, "delta_g_kj_per_mol": 31, "log10_k": -5.5}
{"reaction": "C=CCCCCCCN = C#CCCCCCCN + [H][H]", "delta_h_kj_per_mol": 165, "delta_g_kj_per_mol": 133, "log10_k": -23.3}
{"reaction": "CC(N)CN + COC=O = COC(=O)C(N)CN + C", "delta_h_kj_per_mol": -35, "delta_g_kj_per_mol": -29, "log10_k": 5.0}
{"reaction": "CC(=CCC(=O)O)C(O)Cl + Cl = CC(=CCC(=O)O)CO + ClCl", "delta_h_kj_per_mol": 135, "delta_g_kj_per_mol": 130, "log10_k": -22.8}
{"reaction": "Oc1ccncc1CCCl + Cl = CCc1cnccc1O + ClCl", "delta_h_kj_per_mol": 121, "delta_g_kj_per_mol": 117, "log10_k": -20.5}
{"reaction": "C=C(C)CN + Cl = CC(CN)CCl", "delta_h_kj_per_mol": -57, "delta_g_kj_per_mol": -12, "log10_k": 2.0}